Calculated bond strengths (gas phase, 298.15 K, machine-learned potential, ±2 kJ/mol):

C#CCSC(=O)CS(C)(=O)=O:

bond,radicals formed,bond dissociation enthalpy (kJ/mol)
C-S,C#CCSC([CH2])=O + C[S](=O)=O,268.4
C-S,C#C[CH2] + CS(=O)(=O)CC(=O)[S],271.8
C-S,C#CCSC(=O)C[S](=O)=O + [CH3] (methyl radical),309.1
C-S,C#CC[S] + CS(=O)(=O)C[C]=O,323.9
C-C,C#CCS[C]=O + [CH2]S(C)(=O)=O,347.5
C-H,C#C[CH]SC(=O)CS(C)(=O)=O + [H] (hydrogen atom),355.4
C-H,C#CCSC(=O)[CH]S(C)(=O)=O + [H] (hydrogen atom),412.8
C-H,C#CCSC(=O)CS([CH2])(=O)=O + [H] (hydrogen atom),438.0
C-C,[C]#C + [CH2]SC(=O)CS(C)(=O)=O,488.1
C-H,[C]#CCSC(=O)CS(C)(=O)=O + [H] (hydrogen atom),560.0

C#CCSC(C)=O:

bond,radicals formed,bond dissociation enthalpy (kJ/mol)
C-S,C#C[CH2] + CC(=O)[S],267.2
C-S,C#CC[S] + C[C]=O (acetyl radical),316.2
C-C,C#CCS[C]=O + [CH3] (methyl radical),349.9
C-H,C#C[CH]SC(C)=O + [H] (hydrogen atom),353.1
C-H,C#CCSC([CH2])=O + [H] (hydrogen atom),406.2
C-C,[C]#C + [CH2]SC(C)=O,487.8
C-H,[C]#CCSC(C)=O + [H] (hydrogen atom),558.8

C=CCC(=O)SCC1CO1:

bond,radicals formed,bond dissociation enthalpy (kJ/mol)
C-C,[CH2]C=C (allyl radical) + O=[C]SCC1CO1,284.8
C-S,C=CCC(=O)[S] + [CH2]C1CO1,317.4
C-S,C=CC[C]=O + [S]CC1CO1,318.8
C-H,C=C[CH]C(=O)SCC1CO1 + [H] (hydrogen atom),338.8
C-C,[CH2]SC(=O)CC=C + [CH]1CO1,378.7
C-H,C=CCC(=O)S[CH]C1CO1 + [H] (hydrogen atom),393.7
C-C,[CH]=C (vinyl radical) + [CH2]C(=O)SCC1CO1,398.0
C-H,C=CCC(=O)SC[C]1CO1 + [H] (hydrogen atom),433.7
C-H,C=CCC(=O)SCC1[CH]O1 + [H] (hydrogen atom),434.9
C-H,C=[C]CC(=O)SCC1CO1 + [H] (hydrogen atom),459.9
C-H,[CH]=CCC(=O)SCC1CO1 + [H] (hydrogen atom),466.2

C=CCC(=O)SCCCl:

bond,radicals formed,bond dissociation enthalpy (kJ/mol)
C-C,[CH2]C=C (allyl radical) + O=[C]SCCCl,290.3
C-S,C=CC[C]=O + [S]CCCl,317.9
C-S,C=CCC(=O)[S] + [CH2]CCl,325.8
C-H,C=C[CH]C(=O)SCCCl + [H] (hydrogen atom),337.5
C-C,[CH2]SC(=O)CC=C + [CH2]Cl,347.8
C-Cl,[CH2]CSC(=O)CC=C + [Cl] (chlorine atom),351.3
C-H,C=CCC(=O)S[CH]CCl + [H] (hydrogen atom),397.8
C-C,[CH]=C (vinyl radical) + [CH2]C(=O)SCCCl,398.2
C-H,C=CCC(=O)SC[CH]Cl + [H] (hydrogen atom),407.8
C-H,C=[C]CC(=O)SCCCl + [H] (hydrogen atom),457.1
C-H,[CH]=CCC(=O)SCCCl + [H] (hydrogen atom),466.2